Distorted molecules, computed positions (Å), displacements from the relaxed shape (Å), forces (kcal/mol/Å, ±0.2) and work on the way back, half of force times distance (kcal/mol). Atoms in the order of the SMILES, hydrogens last

## CN(/C=C\C(=O)O)CC#N

atom x y z dx dy dz Fx Fy Fz work
C1 -0.640 0.847 2.095 -0.034 -0.027 -0.061 206.1 -32.9 183.4 8.7
N2 0.073 0.170 1.160 0.179 0.046 0.148 -47.0 -138.3 -169.4 19.9
C3 0.905 0.771 0.020 0.110 0.018 -0.185 -219.7 -16.4 350.7 44.7
C4 1.391 0.373 -0.955 0.028 -0.067 0.033 183.1 -3.6 -331.0 2.8
C5 1.338 -0.693 -1.909 0.045 0.083 -0.129 -218.5 -168.0 326.2 32.9
O6 0.648 -1.912 -1.547 -0.184 -0.055 -0.076 97.5 117.5 -63.2 9.8
O7 1.833 -0.531 -2.915 -0.053 0.065 0.066 139.2 -79.1 -308.3 16.4
C8 -1.004 -0.782 0.385 0.046 0.062 -0.110 20.9 -42.7 50.7 3.6
C9 -2.201 -0.099 -0.380 -0.040 0.081 -0.166 661.3 -274.2 324.3 51.2
N10 -3.055 0.243 -0.771 -0.036 -0.137 -0.021 -606.9 249.2 -286.2 3.1
H11 -0.919 0.242 3.094 -0.030 0.063 0.152 13.9 15.6 -58.2 4.1
H12 -1.337 1.431 1.913 0.140 -0.047 0.023 -153.7 120.3 -55.6 14.2
H13 0.296 1.546 2.599 0.119 0.023 0.062 -59.8 -25.0 -19.7 4.5
H14 0.951 1.513 0.606 -0.174 -0.181 -0.020 54.5 169.3 47.8 20.5
H15 1.970 1.374 -1.393 -0.048 0.177 -0.001 -20.5 -66.6 11.6 5.4
H16 1.809 -1.691 -3.321 -0.023 -0.242 0.109 -7.3 98.2 28.4 10.3
H17 -1.434 -1.352 1.372 0.030 0.057 0.044 10.3 26.3 -65.2 0.5
H18 -0.302 -1.559 -0.297 0.248 -0.027 -0.113 -53.3 50.4 33.6 9.2

Sum of the work: 261.9 kcal/mol. Energy above the relaxed shape: 272.1 kcal/mol

## C#CC[C@@H]1C[C@H]1/C=C\CF

atom x y z dx dy dz Fx Fy Fz work
C1 -1.628 -2.986 0.094 0.000 0.000 0.000 -0.3 -0.1 0.1 0.0
C2 -0.536 -2.638 -0.279 0.000 0.000 0.000 0.5 0.2 -0.1 0.0
C3 0.784 -2.190 -0.717 0.000 0.000 0.000 0.6 -0.7 0.5 0.0
C4 1.262 -0.932 -0.019 0.000 0.000 0.000 -0.1 1.2 -0.3 0.0
C5 0.948 -0.671 1.417 0.000 0.000 0.000 51.7 57.5 -40.9 0.0
C6 0.290 0.165 0.341 0.000 0.000 0.000 1.0 0.4 -0.5 0.0
C7 0.713 1.565 0.177 0.000 0.000 0.000 0.5 -0.7 0.2 0.0
C8 -0.031 2.594 -0.241 0.000 0.000 0.000 0.2 0.7 0.0 0.0
C9 -1.460 2.527 -0.646 0.000 0.000 0.000 -0.3 -0.5 -1.1 0.0
F10 -2.211 3.410 0.129 0.000 0.000 0.000 0.0 0.1 0.1 0.0
H11 -2.590 -3.304 0.412 0.000 0.000 0.000 0.0 0.0 0.1 0.0
H12 1.503 -2.994 -0.542 0.000 0.000 0.000 -0.5 0.4 -0.2 0.0
H13 0.756 -2.018 -1.794 0.000 0.000 0.000 0.0 0.0 -0.1 0.0
H14 2.230 -0.594 -0.363 0.000 0.000 0.000 0.2 0.2 -0.3 0.0
H15 0.367 -1.323 1.889 0.051 0.056 -0.041 -53.2 -59.4 42.8 3.9
H16 1.704 -0.193 2.024 0.000 0.000 0.000 0.4 0.6 -1.0 0.0
H17 -0.749 -0.068 0.158 0.000 0.000 0.000 -0.1 -0.1 0.1 0.0
H18 1.751 1.762 0.427 0.000 0.000 0.000 -0.4 0.0 -0.1 0.0
H19 0.424 3.575 -0.304 0.000 0.000 0.000 -0.1 -0.1 0.0 0.0
H20 -1.885 1.534 -0.517 0.000 0.000 0.000 0.0 0.4 0.1 0.0
H21 -1.590 2.835 -1.685 0.000 0.000 0.000 0.0 0.0 0.7 0.0

Sum of the work: 3.9 kcal/mol. Energy above the relaxed shape: 3.6 kcal/mol

## C=C(/C=C\C#CC)C(C)=O

atom x y z dx dy dz Fx Fy Fz work
C1 0.422 0.030 -1.051 0.006 0.006 -0.024 -9.4 -18.4 -24.8 -0.2
C2 1.176 -0.062 0.047 -0.001 -0.056 -0.035 -4.3 34.0 46.6 1.8
C3 0.818 0.568 1.354 0.026 0.026 -0.029 37.4 -21.4 -11.6 -0.4
C4 -0.391 0.817 1.795 0.050 -0.041 -0.031 -31.6 23.9 50.9 2.1
C5 -1.599 0.691 1.127 0.068 -0.033 0.007 -140.2 -18.9 -79.5 4.7
C6 -2.729 0.577 0.537 0.014 -0.050 -0.036 115.3 23.4 61.0 0.9
C7 -4.000 0.530 -0.173 0.023 0.026 -0.059 -12.7 -16.4 77.1 2.6
C8 2.534 -0.606 0.093 -0.019 -0.002 0.063 10.4 -20.8 -112.8 3.6
C9 3.058 -1.239 -1.234 0.035 0.021 0.011 5.4 -23.1 -19.9 0.3
O10 3.290 -0.575 0.993 0.011 -0.017 -0.010 27.7 8.6 70.8 0.3
H11 0.780 -0.426 -2.021 0.011 -0.028 -0.066 -15.9 16.2 28.5 1.3
H12 -0.598 0.448 -0.932 -0.035 -0.029 0.092 22.0 -5.0 -13.0 0.9
H13 1.618 0.722 2.083 0.005 0.052 0.009 -1.0 -3.6 -13.6 0.2
H14 -0.540 1.193 2.829 -0.017 -0.053 -0.004 10.5 -4.4 -15.8 -0.1
H15 -4.748 0.045 0.517 0.028 -0.032 -0.029 11.4 16.3 -13.4 -0.1
H16 -4.366 1.471 -0.480 0.012 -0.007 -0.035 -5.7 22.8 -9.2 0.0
H17 -3.903 -0.147 -0.932 0.029 -0.008 0.055 2.7 -33.1 -56.0 1.4
H18 3.146 -0.550 -2.144 0.081 -0.015 -0.087 -8.7 -16.8 33.6 1.7
H19 2.320 -2.067 -1.495 -0.024 -0.010 0.049 24.4 20.8 1.1 0.4
H20 4.096 -1.698 -1.074 0.082 -0.030 0.000 -37.7 15.9 -0.3 1.8

Sum of the work: 23.0 kcal/mol. Energy above the relaxed shape: 23.6 kcal/mol

## C=C/C=C(/C(N)=O)C(=O)COC

atom x y z dx dy dz Fx Fy Fz work
C1 2.679 0.311 -2.064 0.017 -0.001 0.071 -18.4 -0.3 -128.0 4.7
C2 1.468 0.378 -1.584 0.002 -0.059 -0.042 -18.2 15.0 92.9 2.4
C3 1.293 0.442 -0.111 -0.061 0.004 -0.012 34.7 -18.1 0.5 1.1
C4 0.240 0.605 0.714 -0.019 -0.001 0.044 -7.1 1.7 -64.3 1.3
C5 0.541 0.617 2.124 0.026 -0.031 -0.036 -42.1 22.9 58.8 2.0
N6 -0.524 1.167 2.874 -0.033 0.046 -0.057 198.6 -100.5 97.8 8.4
O7 1.567 0.187 2.637 -0.001 -0.058 0.014 -18.3 8.9 -9.3 0.3
C8 -1.116 0.836 0.136 0.000 0.032 -0.008 -25.6 16.7 26.9 -0.2
O9 -1.964 1.601 0.601 -0.077 -0.013 -0.033 24.1 -3.9 1.6 0.9
C10 -1.635 0.036 -1.007 0.001 0.069 0.017 31.6 -60.1 -41.1 2.4
O11 -0.968 -1.256 -1.242 -0.007 -0.022 0.020 -10.2 43.4 2.1 0.4
C12 -1.244 -2.185 -0.237 -0.012 0.015 0.027 0.8 -33.5 -37.3 0.8
H13 2.722 0.325 -3.237 -0.038 0.010 -0.027 7.7 -0.9 54.7 0.9
H14 3.564 0.200 -1.563 0.000 -0.001 -0.013 41.9 -4.5 33.2 0.2
H15 0.584 0.530 -2.097 0.002 -0.014 0.054 -25.5 0.4 -37.5 1.0
H16 2.220 0.310 0.472 -0.065 -0.029 0.021 -5.6 2.5 -10.2 0.0
H17 -1.261 1.565 2.571 -0.009 -0.053 0.070 -140.4 77.2 -72.2 3.9
H18 -0.312 1.201 3.887 -0.021 -0.034 -0.020 -9.2 0.2 -28.5 -0.4
H19 -2.661 -0.191 -0.821 0.039 0.004 0.002 -18.7 4.6 5.8 0.3
H20 -1.555 0.496 -1.997 0.007 -0.078 -0.070 -0.8 11.1 10.2 0.8
H21 -0.658 -3.060 -0.543 0.025 0.037 -0.009 -10.8 -2.9 2.6 0.2
H22 -0.863 -1.931 0.697 0.037 -0.067 -0.025 11.5 20.1 41.7 1.0
H23 -2.307 -2.430 -0.173 -0.005 -0.005 0.050 0.1 0.1 -0.2 0.0

Sum of the work: 32.6 kcal/mol. Energy above the relaxed shape: 32.3 kcal/mol